Calculated conformers (gas phase, atoms numbered as in the SMILES, hydrogens last, machine-learned potential, ±0.1 kcal/mol)

**CC(=O)N[C@@]1(C(F)F)CCS[C@@H]2NCN[C@]21NNC=O**

conformer: shape, energy above the lowest (kcal/mol)
1: C1-C2-N4-C5 174°; C2-N4-C5-C6 -64°; N4-C5-C6-F7 171°; N15-C16-N17-N18 26°; C16-N17-N18-C19 -97°; hydrogen bond N4-H···N15 2.05 Å, 0.00
2: C1-C2-N4-C5 173°; C2-N4-C5-C6 -90°; N4-C5-C6-F7 60°; N15-C16-N17-N18 24°; C16-N17-N18-C19 -97°; N4 on C5 axial; C6 on C5 equatorial; N13 on C12 equatorial; N15 on C16 equatorial; N17 on C16 axial; hydrogen bond N4-H···N15 2.24 Å, 0.57
3: C1-C2-N4-C5 178°; C2-N4-C5-C6 -64°; N4-C5-C6-F7 -65°; N15-C16-N17-N18 45°; C16-N17-N18-C19 -98°; hydrogen bond N4-H···N15 2.04 Å, 2.84
4: C1-C2-N4-C5 173°; C2-N4-C5-C6 -89°; N4-C5-C6-F7 -64°; N15-C16-N17-N18 -13°; C16-N17-N18-C19 118°; N4 on C5 axial; C6 on C5 equatorial; N13 on C12 equatorial; N15 on C16 equatorial; N17 on C16 axial, 3.78
5: C1-C2-N4-C5 173°; C2-N4-C5-C6 -61°; N4-C5-C6-F7 172°; N15-C16-N17-N18 -172°; C16-N17-N18-C19 106°; N4 on C5 axial; C6 on C5 equatorial; N13 on C12 equatorial; N15 on C16 equatorial; N17 on C16 axial; hydrogen bond N4-H···N15 2.10 Å; hydrogen bond N13-H···O20 2.18 Å, 4.15

**CC(=O)N[C@@]1(C(F)F)CCS[C@H]2NCN[C@@]21NNC=O**

1: C1-C2-N4-C5 -175°; C2-N4-C5-C6 -60°; N4-C5-C6-F7 -178°; N15-C16-N17-N18 15°; C16-N17-N18-C19 -89°; N4 on C5 equatorial; C6 on C5 axial; N13 on C12 equatorial; N15 on C16 equatorial; N17 on C16 axial; hydrogen bond N4-H···O20 1.95 Å, 0.00
2: C1-C2-N4-C5 -173°; C2-N4-C5-C6 57°; N4-C5-C6-F7 172°; N15-C16-N17-N18 -40°; C16-N17-N18-C19 -119°; N4 on C5 equatorial; C6 on C5 axial; N13 on C12 equatorial; N15 on C16 equatorial; N17 on C16 axial; hydrogen bond N15-H···O3 2.01 Å, 2.69
3: C1-C2-N4-C5 176°; C2-N4-C5-C6 59°; N4-C5-C6-F7 172°; N15-C16-N17-N18 29°; C16-N17-N18-C19 -112°; N4 on C5 equatorial; C6 on C5 axial; N13 on C12 equatorial; N15 on C16 equatorial; N17 on C16 axial; hydrogen bond N15-H···O3 2.14 Å; hydrogen bond N17-H···O20 2.17 Å, 3.22
4: C1-C2-N4-C5 -174°; C2-N4-C5-C6 -162°; N4-C5-C6-F7 -38°; N15-C16-N17-N18 19°; C16-N17-N18-C19 -82°; N4 on C5 equatorial; C6 on C5 axial; N13 on C12 equatorial; N15 on C16 equatorial; N17 on C16 axial; hydrogen bond N15-H···O20 2.24 Å; hydrogen bond N17-H···O3 1.89 Å, 5.46
5: C1-C2-N4-C5 -170°; C2-N4-C5-C6 55°; N4-C5-C6-F7 174°; N15-C16-N17-N18 -44°; C16-N17-N18-C19 -122°; hydrogen bond N15-H···O3 2.10 Å, 5.61

**CC(=O)N[C@@]1(C(F)F)Cc2snc(C(=O)O[Si](C)(C)C)c2C1**

1: C1-C2-N4-C5 -179°; C2-N4-C5-C6 -63°; N4-C5-C6-F7 -180°; N12-C13-C14-O15 178°; C13-C14-O16-Si17 -179°, 0.00
2: C1-C2-N4-C5 178°; C2-N4-C5-C6 -65°; N4-C5-C6-F7 -177°; N12-C13-C14-O15 176°; C13-C14-O16-Si17 -180°, 0.55
3: C1-C2-N4-C5 -179°; C2-N4-C5-C6 61°; N4-C5-C6-F7 61°; N12-C13-C14-O15 -178°; C13-C14-O16-Si17 179°, 1.16
4: C1-C2-N4-C5 176°; C2-N4-C5-C6 179°; N4-C5-C6-F7 57°; N12-C13-C14-O15 -177°; C13-C14-O16-Si17 -180°, 1.72
5: C1-C2-N4-C5 177°; C2-N4-C5-C6 179°; N4-C5-C6-F7 57°; N12-C13-C14-O15 -178°; C13-C14-O16-Si17 180°, 1.74

**CC(=O)N[C@@]1(C(F)F)SCC[C@@H]1S**

1: C1-C2-N4-C5 171°; C2-N4-C5-C6 -60°; N4-C5-C6-F7 -161°; C11-C12-S13-H24 -67°, 0.00
2: C1-C2-N4-C5 -173°; C2-N4-C5-C6 56°; N4-C5-C6-F7 43°; C11-C12-S13-H24 -72°, 0.32
3: C1-C2-N4-C5 -170°; C2-N4-C5-C6 81°; N4-C5-C6-F7 -49°; C11-C12-S13-H24 169°, 0.87
4: C1-C2-N4-C5 -174°; C2-N4-C5-C6 69°; N4-C5-C6-F7 177°; C11-C12-S13-H24 -30°, 1.14
5: C1-C2-N4-C5 -174°; C2-N4-C5-C6 57°; N4-C5-C6-F7 168°; C11-C12-S13-H24 178°, 1.70

**CC(=O)N[C@@]1(C(N)=O)CC[C@H](C(=O)Nc2nc(C(F)F)n[nH]2)C1**

1: C1-C2-N4-C5 -174°; C2-N4-C5-C6 -76°; N4-C5-C6-N7 55°; C5-C6-N7-H28 179°; C10-C11-C12-O13 103°; hydrogen bond N7-H···O3 1.88 Å; hydrogen bond N14-H···O8 1.81 Å; hydrogen bond N22-H···O13 2.07 Å, 0.00
2: C1-C2-N4-C5 -173°; C2-N4-C5-C6 -72°; N4-C5-C6-N7 41°; C5-C6-N7-H28 172°; C10-C11-C12-O13 76°; hydrogen bond N7-H···O3 1.85 Å; hydrogen bond N14-H···O8 1.82 Å; hydrogen bond N22-H···O13 2.05 Å, 3.14
3: C1-C2-N4-C5 177°; C2-N4-C5-C6 76°; N4-C5-C6-N7 -56°; C5-C6-N7-H28 -179°; C10-C11-C12-O13 -23°; hydrogen bond N7-H···O3 1.94 Å; hydrogen bond N22-H···O13 2.10 Å, 5.06
4: C1-C2-N4-C5 -176°; C2-N4-C5-C6 -75°; N4-C5-C6-N7 50°; C5-C6-N7-H28 4°; C10-C11-C12-O13 -162°; hydrogen bond N7-H···O3 1.90 Å; hydrogen bond N22-H···O13 2.09 Å, 5.98
5: C1-C2-N4-C5 -11°; C2-N4-C5-C6 74°; N4-C5-C6-N7 28°; C5-C6-N7-H28 178°; C10-C11-C12-O13 112°; hydrogen bond N14-H···O8 1.86 Å; hydrogen bond N22-H···O13 2.07 Å, 5.99

**CC(=O)N[C@@]1(C(N)=O)CCC[C@@H]1F**

1: C1-C2-N4-C5 175°; C2-N4-C5-C6 -180°; N4-C5-C6-N7 -178°; C5-C6-N7-H18 33°; hydrogen bond N4-H···O8 2.00 Å, 0.00
2: C1-C2-N4-C5 -179°; C2-N4-C5-C6 73°; N4-C5-C6-N7 -64°; C5-C6-N7-H18 177°; hydrogen bond N7-H···O3 1.94 Å, 0.52
3: C1-C2-N4-C5 -160°; C2-N4-C5-C6 55°; N4-C5-C6-N7 -153°; C5-C6-N7-H18 10°, 0.93
4: C1-C2-N4-C5 174°; C2-N4-C5-C6 -173°; N4-C5-C6-N7 -166°; C5-C6-N7-H18 33°; hydrogen bond N4-H···O8 2.04 Å, 0.97
5: C1-C2-N4-C5 177°; C2-N4-C5-C6 73°; N4-C5-C6-N7 -47°; C5-C6-N7-H18 -13°; hydrogen bond N7-H···O3 1.91 Å, 1.73